**Computed tautomeric equilibria (isolated molecules, 298.15 K, ±2 kJ/mol)**

tautomer A: tautomer B; ΔH (A to B) (kJ/mol); ΔG (A to B) (kJ/mol)
- CC(=O)Oc1ccccc1N: C=C(O)Oc1ccccc1N; 103; 107
- CC(=O)Oc1ccccc1N(C)C: C=C(O)Oc1ccccc1N(C)C; 92; 98
- CC(=O)Oc1ccccc1S: C=C(O)Oc1ccccc1S; 102; 101
- CC(=O)Oc1ccccc1S: C=C(O)OC1=CC=CCC1=S; 208; 210
- CC(=O)Oc1ccccc1S: CC(=O)OC1=CC=CCC1=S; 104; 103